Ladder of single atoms of Cl and Na, Na8Cl8, calculated:

Start (Å):
Na (-0.05, 2.46, -0.04); Cl (-0.00, 4.97, -0.05); Na (0.04, 7.34, 0.01); Cl (-0.08, 9.84, 0.08); Na (0.04, 12.34, 0.02); Cl (0.08, 14.84, 0.08); Na (5.19, 0.02, -0.02); Cl (5.29, 2.51, 0.01); Na (5.28, 4.94, -0.04); Cl (5.15, 7.38, -0.08); Na (5.24, 9.87, 0.02); Cl (5.17, 12.40, 0.01); Na (5.09, 14.91, -0.03); Cl (2.59, 2.78, 0.06); Na (2.58, 7.84, 0.00); Cl (2.51, 12.62, 0.02)

Relaxed: Na8Cl8
Energy released: 893 kJ/mol, ±2%

Relaxed positions (Å):
Na (1.97, 4.82, -0.65); Cl (-0.27, 6.07, -0.84); Na (-2.12, 7.46, 0.21); Cl (-0.95, 9.62, 0.69); Na (0.40, 11.84, 0.14); Cl (1.78, 13.84, 0.77); Na (5.81, 1.96, 0.89); Cl (7.31, 3.90, 1.29); Na (5.22, 5.27, 0.81); Cl (3.54, 6.97, -0.34); Na (4.60, 9.35, -1.05); Cl (6.00, 11.31, -0.35); Na (3.83, 12.66, -0.18); Cl (3.59, 3.12, 0.39); Na (1.15, 8.35, -0.44); Cl (2.26, 10.54, -1.31)